Calculated reaction thermochemistry (gas phase, 298.15 K, machine-learned potential, ±0.6 kcal/mol)

reaction                                                       type                                             reaction enthalpy (kcal/mol)  Gibbs energy of reaction (kcal/mol)  log10 K
Cc1ccc(Br)cc1 + O[N+](=O)[O-] → Cc1ccc(Br)cc1[N+](=O)[O-] + O  nitration of the aromatic ring with nitric acid  -27.3                         -25.1                                18.4
Cc1ccc(Br)cc1 + ClCl → Cc1ccc(Br)c(Cl)c1 + Cl                  chlorination of the aromatic ring                -27.4                         -26.9                                19.7